**Geometry and vibrations of OCCc1cccc(B(O)O)c1, C8H11BO3 (calculated, isolated molecules, Å, at the energy minimum)**

23
C8H11BO3
O 2.73 0.54 -1.12
C 1.89 1.21 -2.04
C 0.64 1.78 -1.37
C -0.20 0.70 -0.75
C -1.12 -0.01 -1.51
C -1.86 -1.05 -0.95
C -1.66 -1.39 0.38
C -0.74 -0.71 1.18
B -0.53 -1.12 2.67
O -1.33 -2.09 3.19
O 0.41 -0.57 3.49
C -0.02 0.34 0.58
H 2.24 -0.19 -0.75
H 2.49 2.01 -2.47
H 1.59 0.54 -2.85
H 0.06 2.33 -2.12
H 0.95 2.50 -0.61
H -1.28 0.25 -2.55
H -2.58 -1.59 -1.55
H -2.23 -2.20 0.82
H -1.12 -2.28 4.10
H 0.95 0.10 3.07
H 0.70 0.91 1.16

Frequencies (harmonic, cm-1): 27, 38, 82, 130, 146, 174, 261, 307, 345, 350, 414, 437, 445, 493, 506, 535, 567, 607, 691, 707, 723, 816, 842, 876, 912, 947, 970, 998, 1007, 1017, 1033, 1050, 1091, 1111, 1142, 1189, 1200, 1228, 1237, 1311, 1352, 1360, 1389, 1392, 1410, 1424, 1469, 1485, 1515, 1525, 1628, 1654, 3013, 3044, 3097, 3108, 3136, 3168, 3190, 3204, 3815, 3859, 3895
Zero-point energy: 491.0 kJ/mol
Entropy at 298.15 K (vibrations below 60 cm^-1 counted as 60): 446.5 J/(mol K)
Rotational constants (GHz): 1.500, 0.566, 0.446